Isomers (calculated, isolated molecules, 298.15 K):

C8H11NO5 (±1 kJ/mol)

isomer: enthalpy above the lowest of these (kJ/mol)
CC(=O)N[C@H]1C[C@@H](OC(C)=O)OC1=O: 5
CC(=O)N[C@H]1C[C@H](OC(C)=O)OC1=O: 0

C7H10N2O3 (±0.9 kJ/mol)

CC(=O)N/C=C/[C@H]1C[C@@H]1[N+](=O)[O-]: 4
CC(=O)N/C=C/[C@H]1C[C@H]1[N+](=O)[O-]: 7
CC(=O)N/C=C\[C@H]1C[C@@H]1[N+](=O)[O-]: 0
CC(=O)N/C=C\[C@H]1C[C@H]1[N+](=O)[O-]: 9

C14H20O2Si (±1.1 kJ/mol)

C=C(CO/C=C\Oc1ccccc1)[Si](C)(C)C: 0
C=C(CO/C=C/Oc1ccccc1)[Si](C)(C)C: 2

C5H8O3 (±0.8 kJ/mol)

CO/C=C(\O)CC=O: 0
CO/C=C(/O)CC=O: 7

C7H6F4OS (±2 kJ/mol)

F[C@H](Cc1cccs1)OC(F)(F)F: 0
F[C@H](COC(F)(F)F)c1cccs1: 29

C9H14OS (±2 kJ/mol)

CS/C=C/C=C/C=C\CCO: 151
CSCC(=O)/C=C/C1CCC1: 133
CC(C)[C@H](O)Cc1cccs1: 0
CC(=O)CCC(=S)C1CCC1: 101
C[S@](=O)C=C=CCC1CCC1: 309
COC/C=C/C=C/C=C\SC: 195

C15H22N4O4S (±1.4 kJ/mol)

CC(C)(C)NS(=O)(=O)c1ncccc1NC(=O)[C@]12CC[C@H]1NCO2: 0
CC(C)(C)NS(=O)(=O)c1ncccc1NC(=O)[C@]12CC[C@@H]1NCO2: 153

C9H11NO2 (±2 kJ/mol)

COC(=O)C1=CCC[C@H]1CC#N: 46
CC#C[C@H]1CCC=C[C@@H]1[N+](=O)[O-]: 445
N#CC[C@H]1C=CCC[C@@H]1C(=O)O: 0
COC(=O)[C@H]1CCC=C[C@@H]1C#N: 53